Conformers, computed (gas phase, atoms numbered as in the SMILES, hydrogens last, ±0.4 kJ/mol):

C=C[C@H](Cl)O/C=C\C(=C)C:

conformer	shape	energy above the lowest (kJ/mol)
1	C1-C2-C3-Cl4 122°; C2-C3-O5-C6 -169°; C3-O5-C6-C7 -176°; C6-C7-C8-C9 178°	0.00
2	C1-C2-C3-Cl4 -113°; C2-C3-O5-C6 -171°; C3-O5-C6-C7 163°; C6-C7-C8-C9 178°	1.38
3	C1-C2-C3-Cl4 -10°; C2-C3-O5-C6 -165°; C3-O5-C6-C7 -171°; C6-C7-C8-C9 -177°	4.17
4	C1-C2-C3-Cl4 136°; C2-C3-O5-C6 64°; C3-O5-C6-C7 -170°; C6-C7-C8-C9 180°	4.95
5	C1-C2-C3-Cl4 -117°; C2-C3-O5-C6 58°; C3-O5-C6-C7 -153°; C6-C7-C8-C9 -178°	6.29

C#C[C@H](F)CC(=C)C:

conformer	shape	energy above the lowest (kJ/mol)
1	C2-C3-C5-C6 -175°; C3-C5-C6-C7 98°	0.00
2	C2-C3-C5-C6 -65°; C3-C5-C6-C7 114°	0.16
3	C2-C3-C5-C6 51°; C3-C5-C6-C7 -117°	1.14
4	C2-C3-C5-C6 -64°; C3-C5-C6-C7 -82°	1.15
5	C2-C3-C5-C6 -71°; C3-C5-C6-C7 -2°	2.20

NC(=O)CCC(=O)Oc1ccccc1:

conformer	shape	energy above the lowest (kJ/mol)
1	H15-N1-C2-O3 -8°; N1-C2-C4-C5 -86°; C2-C4-C5-C6 79°; C4-C5-C6-O7 4°; C5-C6-O8-C9 -178°; hydrogen bond N1-H···O7 2.14 Å	0.00
2	H15-N1-C2-O3 -165°; N1-C2-C4-C5 -167°; C2-C4-C5-C6 63°; C4-C5-C6-O7 20°; C5-C6-O8-C9 176°	0.23
3	H15-N1-C2-O3 -7°; N1-C2-C4-C5 180°; C2-C4-C5-C6 56°; C4-C5-C6-O7 -151°; C5-C6-O8-C9 -172°	4.49
4	H15-N1-C2-O3 169°; N1-C2-C4-C5 171°; C2-C4-C5-C6 -55°; C4-C5-C6-O7 154°; C5-C6-O8-C9 172°	4.59
5	H15-N1-C2-O3 176°; N1-C2-C4-C5 -178°; C2-C4-C5-C6 180°; C4-C5-C6-O7 -2°; C5-C6-O8-C9 180°	6.13

C[S@](=O)[C@@H](C#N)Cc1ccc(C(F)(F)F)cc1:

conformer	shape	energy above the lowest (kJ/mol)
1	C1-S2-C4-C5 -62°; S2-C4-C7-C8 160°; C4-C7-C8-C9 -90°; C10-C11-C12-F13 -87°	0.00
2	C1-S2-C4-C5 -63°; S2-C4-C7-C8 161°; C4-C7-C8-C9 -88°; C10-C11-C12-F13 163°	0.04
3	C1-S2-C4-C5 42°; S2-C4-C7-C8 62°; C4-C7-C8-C9 80°; C10-C11-C12-F13 31°	0.20
4	C1-S2-C4-C5 -44°; S2-C4-C7-C8 -71°; C4-C7-C8-C9 -76°; C10-C11-C12-F13 -155°	1.82
5	C1-S2-C4-C5 47°; S2-C4-C7-C8 175°; C4-C7-C8-C9 -89°; C10-C11-C12-F13 -153°	3.06

CC(=O)C/C=C(\C#N)C1CC1:

conformer	shape	energy above the lowest (kJ/mol)
1	C1-C2-C4-C5 167°; C2-C4-C5-C6 -127°; C5-C6-C9-C10 -97°	0.00
2	C1-C2-C4-C5 173°; C2-C4-C5-C6 -131°; C5-C6-C9-C10 -28°	0.01
3	C1-C2-C4-C5 168°; C2-C4-C5-C6 -139°; C5-C6-C9-C10 95°	1.34
4	C1-C2-C4-C5 94°; C2-C4-C5-C6 -105°; C5-C6-C9-C10 -24°	2.11
5	C1-C2-C4-C5 91°; C2-C4-C5-C6 -107°; C5-C6-C9-C10 26°	2.51

C#CC[C@H](CO)CC(F)F:

conformer	shape	energy above the lowest (kJ/mol)
1	C2-C3-C4-C5 -63°; C3-C4-C5-O6 -70°; C4-C5-O6-H17 167°; C3-C4-C7-C8 175°; C4-C7-C8-F9 173°	0.00
2	C2-C3-C4-C5 69°; C3-C4-C5-O6 -74°; C4-C5-O6-H17 55°; C3-C4-C7-C8 -54°; C4-C7-C8-F9 -173°	1.46
3	C2-C3-C4-C5 -57°; C3-C4-C5-O6 -66°; C4-C5-O6-H17 89°; C3-C4-C7-C8 178°; C4-C7-C8-F9 56°	2.21
4	C2-C3-C4-C5 -66°; C3-C4-C5-O6 -67°; C4-C5-O6-H17 -87°; C3-C4-C7-C8 178°; C4-C7-C8-F9 45°	2.23
5	C2-C3-C4-C5 66°; C3-C4-C5-O6 178°; C4-C5-O6-H17 179°; C3-C4-C7-C8 -153°; C4-C7-C8-F9 178°	2.72